Calculated reaction enthalpies from bond strengths (gas phase, 298.15 K, bond dissociation enthalpies in kJ/mol, machine-learned potential, ±2 kJ/mol)

c1scc2c1NCN2 + ClCl -> Cl + Clc1scc2c1NCN2: ΔH -108.4 kJ/mol
  broken: H-C in c1scc2c1NCN2 495.6, Cl-Cl in ClCl 242.0
  formed: H-Cl in Cl 431.1, C-Cl in Clc1scc2c1NCN2 414.9

CCOC#CC1CO1 + CCl -> C + ClCCOC#CC1CO1: ΔH -9.2 kJ/mol
  broken: H-C in CCOC#CC1CO1 431.5, C-Cl in CCl 349.7
  formed: H-C in C 438.0, C-Cl in ClCCOC#CC1CO1 352.4